Tautomers, computed (isolated molecules, 298.15 K, from a machine-learned potential, ±0.5 kcal/mol)

tautomer A: tautomer B | ΔH (A to B) (kcal/mol) | ΔG (A to B) (kcal/mol)
CS(=O)(=O)N1CCOC(C(=O)O)C1: CS(=O)(=O)N1CCOC(=C(O)O)C1 | 23.4 | 22.4
CS(=O)(=O)N1CCOC(C=O)C1: CS(=O)(=O)N1CCOC(=CO)C1 | 5.5 | 5.8
CS(=O)(=O)N1CCOC([N+](=O)[O-])C1: CS(=O)(=O)N1CCOC(=[N+]([O-])O)C1 | 16.4 | 15.8
CSC1CN(C(C)=O)CCO1: C=C(O)N1CCOC(SC)C1 | 24.5 | 24.8
CSC1CN(C(N)=O)CCO1: CSC1CN(C(=N)O)CCO1 | 15.7 | 15.7
CSN1CCOC(C(=O)O)C1: CSN1CCOC(=C(O)O)C1 | 24.3 | 23.4
CSN1CCOC(C(N)=O)C1: CSN1CCOC(C(=N)O)C1 | 12.5 | 12.8
CSN1CCOC(C(N)=O)C1: CSN1CCOC(=C(N)O)C1 | 26.0 | 25.8
CSN1CCOC(C=O)C1: CSN1CCOC(=CO)C1 | 6.5 | 6.6
CSN1CCOC(NC(C)=O)C1: CSN1CCOC(N=C(C)O)C1 | 10.0 | 10.9
CSN1CCOC(NC(C)=O)C1: C=C(O)NC1CN(SC)CCO1 | 24.7 | 25.6
N#CC1CN(C(N)=O)CCO1: N#CC1CN(C(=N)O)CCO1 | 15.5 | 15.5
N#CN1CCOC(C(N)=O)C1: N#CN1CCOC(C(=N)O)C1 | 12.7 | 12.9
N#CN1CCOC(C(N)=O)C1: N#CN1CCOC(=C(N)O)C1 | 25.2 | 25.1
NC(=O)C1CN(C(=O)O)CCO1: NC(O)=C1CN(C(=O)O)CCO1 | 24.4 | 25.1
NC(=O)C1CN(C(=O)O)CCO1: N=C(O)C1CN(C(=O)O)CCO1 | 12.7 | 13.0